# Enthalpies of homolysis, computed (gas phase, 298.15 K, from a machine-learned potential, ±2 kJ/mol)

## OCc1cc(C2CC2)on1

bond: radicals formed | enthalpy of homolysis (kJ/mol)
C-O: hydroxyl radical, [OH] + [CH2]c1cc(C2CC2)on1 | 351.6
C-C: [CH2]O + [c]1cc(C2CC2)on1 | 436.6
C-C: OCc1c[c]on1 + [CH]1CC1 | 508.8
O-H: [O]Cc1cc(C2CC2)on1 + hydrogen atom, [H] | 443.7
C-H: O[CH]c1cc(C2CC2)on1 + hydrogen atom, [H] | 347.8
C-H: OCc1[c]c(C2CC2)on1 + hydrogen atom, [H] | 508.2
C-H: OCc1cc([C]2CC2)on1 + hydrogen atom, [H] | 416.1
C-H: OCc1cc(C2[CH]C2)on1 + hydrogen atom, [H] | 458.8

## OCc1cc(Cc2ccccc2)no1

C-O: hydroxyl radical, [OH] + [CH2]c1cc(Cc2ccccc2)no1 | 334.7
C-C: [CH2]O + [c]1cc(Cc2ccccc2)no1 | 444.4
C-C: OCc1c[c]no1 + benzyl radical, [CH2]c1ccccc1 | 407.1
C-C: [CH2]c1cc(CO)on1 + phenyl radical, [c]1ccccc1 | 394.0
O-H: [O]Cc1cc(Cc2ccccc2)no1 + hydrogen atom, [H] | 443.4
C-H: O[CH]c1cc(Cc2ccccc2)no1 + hydrogen atom, [H] | 352.8
C-H: OCc1[c]c(Cc2ccccc2)no1 + hydrogen atom, [H] | 508.5
C-H: OCc1cc([CH]c2ccccc2)no1 + hydrogen atom, [H] | 354.1
C-H: OCc1cc(Cc2[c]cccc2)no1 + hydrogen atom, [H] | 472.4
C-H: OCc1cc(Cc2c[c]ccc2)no1 + hydrogen atom, [H] | 471.4
C-H: OCc1cc(Cc2cc[c]cc2)no1 + hydrogen atom, [H] | 472.7

## OCc1cc(Cc2ccccc2)on1

C-O: hydroxyl radical, [OH] + [CH2]c1cc(Cc2ccccc2)on1 | 351.5
C-C: [CH2]O + [c]1cc(Cc2ccccc2)on1 | 437.0
C-C: OCc1c[c]on1 + benzyl radical, [CH2]c1ccccc1 | 416.6
C-C: [CH2]c1cc(CO)no1 + phenyl radical, [c]1ccccc1 | 379.9
O-H: [O]Cc1cc(Cc2ccccc2)on1 + hydrogen atom, [H] | 444.0
C-H: O[CH]c1cc(Cc2ccccc2)on1 + hydrogen atom, [H] | 347.3
C-H: OCc1[c]c(Cc2ccccc2)on1 + hydrogen atom, [H] | 509.5
C-H: OCc1cc([CH]c2ccccc2)on1 + hydrogen atom, [H] | 343.3
C-H: OCc1cc(Cc2[c]cccc2)on1 + hydrogen atom, [H] | 472.5
C-H: OCc1cc(Cc2c[c]ccc2)on1 + hydrogen atom, [H] | 471.9
C-H: OCc1cc(Cc2cc[c]cc2)on1 + hydrogen atom, [H] | 472.9

## OCc1cc(Cl)on1

C-O: hydroxyl radical, [OH] + [CH2]c1cc(Cl)on1 | 351.8
C-C: [CH2]O + Clc1c[c]no1 | 438.2
C-Cl: OCc1c[c]on1 + chlorine atom, [Cl] | 415.8
O-H: [O]Cc1cc(Cl)on1 + hydrogen atom, [H] | 444.9
C-H: O[CH]c1cc(Cl)on1 + hydrogen atom, [H] | 348.2
C-H: OCc1[c]c(Cl)on1 + hydrogen atom, [H] | 514.1

## OCc1cc(F)no1

C-O: hydroxyl radical, [OH] + [CH2]c1cc(F)no1 | 332.4
C-C: [CH2]O + Fc1c[c]on1 | 445.7
C-F: OCc1c[c]no1 + fluorine atom, [F] | 531.6
O-H: [O]Cc1cc(F)no1 + hydrogen atom, [H] | 442.4
C-H: O[CH]c1cc(F)no1 + hydrogen atom, [H] | 348.8
C-H: OCc1[c]c(F)no1 + hydrogen atom, [H] | 513.2

## OCc1cc(O)on1

C-O: hydroxyl radical, [OH] + [CH2]c1cc(O)on1 | 351.5
C-C: [CH2]O + Oc1c[c]no1 | 435.2
C-O: OCc1c[c]on1 + hydroxyl radical, [OH] | 496.2
O-H: [O]Cc1cc(O)on1 + hydrogen atom, [H] | 444.1
C-H: O[CH]c1cc(O)on1 + hydrogen atom, [H] | 348.2
C-H: OCc1[c]c(O)on1 + hydrogen atom, [H] | 514.3
O-H: [O]c1cc(CO)no1 + hydrogen atom, [H] | 328.3

## OCc1cc(OC(F)(F)F)on1

C-O: hydroxyl radical, [OH] + [CH2]c1cc(OC(F)(F)F)on1 | 351.8
C-C: [CH2]O + FC(F)(F)Oc1c[c]no1 | 439.4
C-O: OCc1c[c]on1 + [O]C(F)(F)F | 474.0
C-O: [O]c1cc(CO)no1 + F[C](F)F | 285.5
C-F: OCc1cc(O[C](F)F)on1 + fluorine atom, [F] | 532.9
O-H: [O]Cc1cc(OC(F)(F)F)on1 + hydrogen atom, [H] | 445.3
C-H: O[CH]c1cc(OC(F)(F)F)on1 + hydrogen atom, [H] | 348.7
C-H: OCc1[c]c(OC(F)(F)F)on1 + hydrogen atom, [H] | 516.1

## OCc1ccno1

C-O: hydroxyl radical, [OH] + [CH2]c1ccno1 | 333.8
C-C: [CH2]O + [c]1ccno1 | 445.8
O-H: [O]Cc1ccno1 + hydrogen atom, [H] | 443.1
C-H: O[CH]c1ccno1 + hydrogen atom, [H] | 351.5
C-H: OCc1[c]cno1 + hydrogen atom, [H] | 508.7
C-H: OCc1c[c]no1 + hydrogen atom, [H] | 489.4